Bonds broken and formed, computed (gas phase, 298.15 K, bond dissociation enthalpies in kJ/mol, ±2 kJ/mol):

c1cnc2c(c1)NCC2 + chlorine (ClCl) -> hydrogen chloride (Cl) + Clc1ccc2c(n1)CCN2: ΔH -127.2 kJ/mol
  broken: H-C in c1cnc2c(c1)NCC2 455.7, Cl-Cl in chlorine (ClCl) 242.0
  formed: H-Cl in hydrogen chloride (Cl) 431.1, C-Cl in Clc1ccc2c(n1)CCN2 393.8